Relaxed molecules, calculated positions (Å). Atoms in no particular order

C1: at (0.811, 1.391, -0.454)
H2: at (0.867, 2.428, -0.100)
H3: at (-3.016, -3.743, 4.593)
H4: at (-1.312, 1.181, 0.098)
C5: at (-0.334, 0.729, 0.232)
H6: at (1.346, 1.354, -4.664)
C7: at (1.466, 2.329, -4.191)
O8: at (-2.561, -0.486, 1.483)
H9: at (-0.391, 1.891, -2.197)
H10: at (-1.246, -3.520, 4.699)
H11: at (-1.928, -4.523, 3.409)
O12: at (-0.164, -2.788, 2.466)
C13: at (-1.443, -0.930, 1.615)
C14: at (-2.094, -3.649, 4.032)
H15: at (0.518, 0.398, -2.343)
C16: at (1.661, 2.154, -2.711)
O17: at (2.650, 2.570, -2.141)
C18: at (-1.202, -2.176, 2.480)
O19: at (2.004, 0.708, -0.148)
H20: at (2.710, 1.234, -0.536)
H21: at (0.553, 2.893, -4.380)
C22: at (0.569, 1.422, -1.963)
C23: at (-0.234, -0.372, 0.981)
H24: at (0.714, -0.860, 1.150)
H25: at (2.318, 2.847, -4.619)
O26: at (-2.263, -2.485, 3.213)

SMILES: COC(=O)C(=O)/C=C/[C@@H](O)CC(C)=O


F1: at (-2.748, 1.751, 1.461)
C2: at (-1.079, 0.949, 0.042)
H3: at (1.214, -1.854, -1.526)
C4: at (1.715, -0.894, -1.467)
H5: at (-1.828, 0.924, -0.749)
F6: at (-0.884, 1.066, 2.372)
O7: at (-0.116, -1.227, 0.396)
O8: at (0.757, 0.130, -1.170)
S9: at (3.076, -0.972, -0.299)
H10: at (2.401, -1.634, 0.647)
H11: at (-0.567, 1.907, -0.011)
C12: at (-0.108, -0.176, -0.191)
C13: at (-1.766, 0.815, 1.374)
H14: at (2.136, -0.617, -2.426)
H15: at (-2.203, -0.165, 1.547)

SMILES: O=C(CC(F)F)OCS